Electron affinities of radicals, calculated (gas phase, 298.15 K, ±0.4 kcal/mol):

radical,anion,electron affinity (kcal/mol)
CCC(Cl)B([O])O,CCC(Cl)B([O-])O,76.8